Geometry (calculated, gas phase, Å, at the energy minimum):

**NS(=O)(=O)[C@]1(Br)CC[C@H]2[C@](Oc3nnsn3)(CNC1)OC[C@]2(F)Cl, C10H14BrClFN5O4S2**

Rotational constants (GHz): 0.250, 0.113, 0.089

38
NS(=O)(=O)[C@]1(Br)CC[C@H]2[C@](Oc3nnsn3)(CNC1)OC[C@]2(F)Cl C10H14BrClFN5O4S2
N -0.611 -0.009 -4.814
S 0.361 0.811 -3.781
O 1.629 0.149 -3.802
O 0.258 2.211 -4.022
C -0.365 0.460 -2.149
Br -2.195 1.127 -2.214
C 0.506 1.239 -1.144
C -0.140 1.758 0.141
C -0.865 0.734 0.988
C -0.097 -0.495 1.451
O 1.166 0.003 1.960
C 1.967 -0.826 2.620
N 3.003 -0.240 3.310
N 3.722 -1.136 3.894
S 3.099 -2.639 3.580
N 1.865 -2.135 2.655
C 0.112 -1.585 0.392
N -0.869 -1.514 -0.676
C -0.378 -1.066 -1.963
O -0.864 -1.018 2.492
C -1.467 0.054 3.221
C -1.402 1.279 2.305
F -0.559 2.211 2.844
Cl -2.978 2.074 2.106
H -0.056 -0.568 -5.445
H -1.269 0.595 -5.285
H 0.909 2.113 -1.655
H 1.358 0.599 -0.908
H -0.850 2.546 -0.110
H 0.654 2.216 0.729
H -1.717 0.329 0.444
H 0.047 -2.540 0.907
H 1.127 -1.493 -0.003
H -1.353 -2.389 -0.779
H 0.651 -1.398 -2.144
H -1.012 -1.487 -2.740
H -0.904 0.266 4.130
H -2.484 -0.237 3.463

**NS(=O)(=O)[C@]1(Br)CC[C@H]2[C@@](Oc3nnsn3)(CNC1)OC[C@]2(F)Cl, C10H14BrClFN5O4S2**

Rotational constants (GHz): 0.185, 0.143, 0.092

38
NS(=O)(=O)[C@]1(Br)CC[C@H]2[C@@](Oc3nnsn3)(CNC1)OC[C@]2(F)Cl C10H14BrClFN5O4S2
N 1.705 -4.342 0.107
S 0.891 -3.367 1.142
O 1.412 -3.481 2.463
O -0.499 -3.586 0.881
C 1.282 -1.715 0.521
Br 3.223 -1.517 0.630
C 0.663 -0.673 1.450
C -0.866 -0.513 1.316
C -1.234 0.921 0.976
C -0.732 1.479 -0.378
O 0.414 2.261 -0.000
C 1.220 2.820 -0.897
N 0.967 2.843 -2.243
N 1.912 3.465 -2.878
S 3.035 3.990 -1.792
N 2.319 3.410 -0.470
C -0.443 0.461 -1.485
N 0.845 -0.198 -1.382
C 0.852 -1.580 -0.947
O -1.754 2.307 -0.879
C -2.751 2.511 0.114
C -2.721 1.215 0.895
F -3.359 0.238 0.177
Cl -3.510 1.337 2.469
H 1.113 -5.106 -0.188
H 2.596 -4.644 0.475
H 0.942 -0.921 2.473
H 1.156 0.265 1.202
H -1.283 -1.195 0.579
H -1.348 -0.775 2.257
H -0.833 1.587 1.742
H -1.272 -0.251 -1.470
H -0.506 1.012 -2.418
H 1.371 -0.082 -2.230
H 1.540 -2.164 -1.553
H -0.138 -2.034 -1.049
H -3.704 2.676 -0.379
H -2.505 3.349 0.767